**Tautomers, computed (isolated molecules, 298.15 K, from a machine-learned potential, ±2 kJ/mol)**

tautomer A: tautomer B, ΔH (A to B) (kJ/mol), ΔG (A to B) (kJ/mol)
O=C(C[N+](=O)[O-])c1cccc(Br)c1: O=C(C=[N+]([O-])O)c1cccc(Br)c1, 10.4, 15.5
O=C(C[N+](=O)[O-])c1cccc(Br)c1: O=[N+]([O-])C=C(O)c1cccc(Br)c1, -4.2, 0.5
O=C(C[N+](=O)[O-])c1cccc(Br)c1: [O-][N+](O)=C=C(O)c1cccc(Br)c1, 194.5, 192.7
O=C(C[N+](=O)[O-])c1cccc(C(F)(F)F)c1: O=C(C=[N+]([O-])O)c1cccc(C(F)(F)F)c1, 10.2, 14.9
O=C(C[N+](=O)[O-])c1cccc(C(F)(F)F)c1: [O-][N+](O)=C=C(O)c1cccc(C(F)(F)F)c1, 194.3, 192.4
O=C(C[N+](=O)[O-])c1cccc(C(F)(F)F)c1: O=[N+]([O-])C=C(O)c1cccc(C(F)(F)F)c1, -4.5, -0.2
O=C(C[N+](=O)[O-])c1cccc(S)c1: O=C(C=[N+]([O-])O)C1=CC=CC(=S)C1, 114.3, 118.4
O=C(C[N+](=O)[O-])c1cccc(S)c1: [O-][N+](O)=C=C(O)c1cccc(S)c1, 196.8, 193.8
O=C(C[N+](=O)[O-])c1cccc(S)c1: O=[N+]([O-])C=C(O)C1=CC=CC(=S)C1, 94.8, 98.9
O=C(C[N+](=O)[O-])c1cccc(S)c1: O=C(C=[N+]([O-])O)c1cccc(S)c1, 10.7, 15.3
O=C(Cc1ccccc1)c1cccc(C2CC2)c1: OC(=Cc1ccccc1)c1cccc(C2CC2)c1, 35.3, 34.7